## Computed acidities (gas phase, 298.15 K, from a machine-learned potential, ±0.02 eV)

### CC(=O)c1cc(C(F)(F)F)on1

ion formed                    atom  deprotonation enthalpy (eV)
[CH2-]C(=O)c1cc(C(F)(F)F)on1  C     15.208

### CC(CC(N)=O)OC(=O)CN

ion formed               atom  deprotonation enthalpy (eV)
CC(CC([NH-])=O)OC(=O)CN  N     15.275
CC(CC(N)=O)OC(=O)[CH-]N  C     15.493

### CC(=O)OCNCCc1ccccc1

ion formed                atom  deprotonation enthalpy (eV)
[CH2-]C(=O)OCNCCc1ccccc1  C     15.899